# Bonds broken and formed, calculated (isolated molecules, 298.15 K, bond dissociation enthalpies in kJ/mol, from a machine-learned potential, ±2 kJ/mol)

COC(=O)C(O)C(C)(C)C + ammonia, N -> CON + CC(C)(C)C(O)C=O
Broken: O-C in COC(=O)C(O)C(C)(C)C 419.8, N-H in ammonia, N 448.6
Formed: O-N in CON 231.3, C-H in CC(C)(C)C(O)C=O 379.1
ΔH = 868.4 - 610.4 = 258.0 kJ/mol